Distorted molecules, computed positions (Å), relaxed positions (Å), forces (eV/Å, ±0.009) and work on the way back, half of force times distance (eV). Atoms in the order of the SMILES, hydrogens last

# COc1ccc(C[C@@H](B(O)O)C(=O)O)cc1

{"atoms": ["C", "O", "C", "C", "C", "C", "C", "C", "B", "O", "O", "C", "O", "O", "C", "C", "H", "H", "H", "H", "H", "H", "H", "H", "H", "H", "H", "H", "H"],
 "positions": [[-4.196, -1.583, 1.835], [-3.668, -0.419, 1.963], [-2.276, -0.231, 1.467], [-1.7, -1.435, 0.763], [-0.263, -1.328, 0.495], [0.442, -0.128, 0.522], [1.695, 0.101, 0.023], [1.908, 0.423, -1.464], [1.253, 1.854, -1.623], [-0.253, 1.995, -2.098], [1.829, 2.864, -1.881], [3.166, 0.227, -2.075], [4.037, 1.182, -1.935], [3.398, -0.977, -2.408], [-0.075, 1.08, 1.251], [-1.66, 0.799, 1.77], [-5.443, -1.293, 2.572], [-4.52, -1.771, 0.693], [-3.699, -2.338, 2.417], [-1.921, -2.443, 0.741], [0.077, -2.072, -0.242], [2.366, -1.107, 0.294], [2.279, 0.791, 0.634], [1.405, -0.344, -2.08], [-0.664, 1.304, -1.688], [2.828, 2.721, -1.944], [4.434, -0.914, -2.402], [0.196, 1.892, 1.493], [-1.83, 1.74, 2.319]],
 "relaxed_positions": [[-4.233, -1.545, 1.862], [-3.487, -0.359, 2.051], [-2.224, -0.34, 1.554], [-1.627, -1.4, 0.875], [-0.319, -1.265, 0.413], [0.41, -0.097, 0.611], [1.808, 0.031, 0.073], [1.824, 0.334, -1.456], [1.193, 1.778, -1.75], [-0.153, 1.96, -1.814], [1.967, 2.874, -1.908], [3.246, 0.224, -1.916], [4.082, 1.095, -1.822], [3.544, -0.984, -2.423], [-0.21, 0.955, 1.292], [-1.507, 0.841, 1.759], [-5.2, -1.367, 2.319], [-4.366, -1.764, 0.801], [-3.751, -2.395, 2.35], [-2.156, -2.325, 0.709], [0.139, -2.098, -0.106], [2.351, -0.9, 0.249], [2.342, 0.823, 0.599], [1.25, -0.454, -1.948], [-0.651, 1.172, -1.596], [2.902, 2.638, -1.862], [4.48, -0.96, -2.657], [0.331, 1.878, 1.452], [-1.986, 1.653, 2.286]],
 "forces": [[-6.663, -1.961, -0.458], [4.836, 5.719, -0.272], [-5.985, -9.893, -1.541], [4.672, 4.325, 1.481], [-3.706, 0.133, -1.996], [-4.313, 4.769, 4.083], [8.133, -4.318, -0.679], [-4.32, -0.741, -0.267], [-8.525, -7.06, -2.074], [5.09, 1.689, 0.661], [7.387, 8.217, -1.518], [3.554, 6.243, 3.943], [-1.735, -3.374, -1.602], [4.473, -1.402, -1.011], [-9.126, -16.762, -3.557], [9.281, 8.982, 0.55], [3.207, -1.483, -2.239], [0.703, -0.465, 2.553], [0.04, -0.93, -0.303], [-1.916, -1.511, -0.036], [0.41, -0.091, 0.955], [-1.494, 3.27, -0.907], [-0.071, 0.097, -0.153], [-1.402, 0.378, 0.676], [-2.202, -2.804, 1.413], [-1.458, 0.306, 0.312], [-2.172, -0.924, -0.614], [4.568, 10.759, 2.75], [-1.267, -1.17, -0.15]],
 "work": [[0.08], [0.597], [0.317], [0.329], [0.19], [0.325], [0.594], [0.213], [0.656], [0.319], [0.571], [0.446], [0.017], [0.339], [1.591], [0.896], [0.728], [0.19], [0.036], [0.137], [0.079], [0.37], [0.002], [0.132], [0.236], [-0.054], [0.05], [0.177], [0.152]]}

Sum of the work: 9.713 eV. Energy above the relaxed shape: 10.752 eV

# C=CCOC/C=C/CC(=O)O

{"atoms": ["C", "C", "C", "O", "C", "C", "C", "C", "C", "O", "O", "H", "H", "H", "H", "H", "H", "H", "H", "H", "H", "H", "H"],
 "positions": [[2.15, 0.131, -1.55], [2.234, -1.046, -1.137], [1.799, -1.448, 0.193], [0.716, -2.544, 0.168], [-0.452, -2.105, -0.444], [-1.184, -1.058, 0.45], [-1.363, 0.206, -0.096], [-1.959, 1.277, 0.778], [-1.08, 2.458, 0.933], [-0.04, 2.561, 0.4], [-1.62, 3.413, 1.695], [2.48, 0.356, -2.559], [1.696, 0.873, -0.921], [2.589, -1.867, -1.822], [1.324, -0.639, 0.759], [2.578, -1.987, 0.786], [-1.088, -2.92, -0.452], [-0.292, -1.739, -1.432], [-1.4, -1.362, 1.451], [-1.011, 0.471, -1.066], [-2.289, 1.075, 1.772], [-2.895, 1.668, 0.367], [-0.942, 4.165, 1.686]],
 "relaxed_positions": [[2.118, 0.17, -1.561], [2.195, -1.09, -1.132], [1.74, -1.52, 0.229], [0.744, -2.535, 0.18], [-0.476, -2.099, -0.402], [-1.139, -1.035, 0.414], [-1.36, 0.197, -0.042], [-1.973, 1.291, 0.767], [-1.053, 2.477, 0.892], [0.028, 2.591, 0.379], [-1.595, 3.439, 1.666], [2.475, 0.451, -2.542], [1.698, 0.95, -0.938], [2.598, -1.865, -1.773], [1.383, -0.648, 0.786], [2.563, -1.969, 0.781], [-1.096, -2.994, -0.453], [-0.312, -1.733, -1.42], [-1.397, -1.292, 1.437], [-1.058, 0.449, -1.052], [-2.228, 0.952, 1.771], [-2.901, 1.655, 0.319], [-0.953, 4.16, 1.695]],
 "forces": [[-0.328, 4.942, -2.359], [0.71, -6.39, 0.426], [-1.575, -2.544, 1.745], [2.237, 1.06, -0.112], [-0.485, 1.864, 2.156], [1.246, 1.788, -3.765], [-0.396, -2.34, 3.661], [-0.905, 0.789, -0.888], [-1.731, -0.394, 0.166], [2.859, 0.593, -1.124], [1.172, 1.883, 0.394], [-0.124, 0.421, 0.196], [0.06, 0.61, -0.026], [-0.199, 0.825, 0.908], [0.545, 0.086, -0.1], [-0.516, 0.738, -0.462], [-1.135, -1.973, -0.435], [0.058, 0.445, -0.801], [-0.312, 0.152, 0.465], [0.089, 0.018, -0.488], [0.074, -1.219, 0.733], [0.019, 0.071, -0.378], [-1.361, -1.424, 0.085]],
 "work": [[0.115], [0.128], [0.169], [0.035], [0.057], [0.116], [0.109], [0.017], [-0.031], [0.118], [0.033], [0.022], [0.024], [0.022], [0.014], [0.012], [0.078], [-0.004], [0.002], [-0.006], [0.077], [0.009], [0.011]]}

Sum of the work: 1.127 eV. Energy above the relaxed shape: 1.128 eV

# CC(=O)OC[C@@H](O)[C@H](O)[C@H]1CO1

{"atoms": ["C", "C", "O", "O", "C", "C", "O", "C", "O", "C", "C", "O", "H", "H", "H", "H", "H", "H", "H", "H", "H", "H", "H", "H"],
 "positions": [[3.896, 0.018, 0.856], [2.657, -0.477, 0.842], [2.387, -1.636, 1.257], [1.863, 0.409, 0.664], [0.468, 0.302, 0.812], [-0.237, -0.778, -0.287], [-0.044, -2.074, -0.221], [-1.674, -0.506, -0.435], [-2.205, -1.445, -1.481], [-2.112, 0.993, -0.971], [-3.343, 1.655, -0.638], [-2.176, 2.008, 0.006], [4.747, -0.519, 0.759], [4.101, 0.863, 1.643], [4.231, 0.572, -0.149], [0.171, -0.657, 1.882], [-0.265, 1.019, 0.759], [0.324, -0.175, -1.465], [0.912, -2.209, 0.136], [-2.207, -0.62, 0.574], [-1.752, -2.183, -1.514], [-1.586, 1.126, -1.825], [-3.841, 0.857, -0.002], [-3.82, 2.341, -1.284]],
 "relaxed_positions": [[3.994, 0.126, 0.85], [2.608, -0.439, 0.877], [2.347, -1.616, 0.999], [1.689, 0.518, 0.742], [0.302, 0.132, 0.855], [-0.218, -0.624, -0.358], [-0.071, -2.026, -0.24], [-1.716, -0.398, -0.545], [-2.207, -1.268, -1.54], [-2.043, 0.996, -0.997], [-3.316, 1.604, -0.633], [-2.105, 1.991, 0.029], [4.713, -0.67, 1.004], [4.096, 0.889, 1.619], [4.166, 0.604, -0.113], [0.168, -0.473, 1.751], [-0.22, 1.077, 0.968], [0.304, -0.258, -1.251], [0.786, -2.195, 0.178], [-2.218, -0.579, 0.415], [-1.752, -2.107, -1.408], [-1.556, 1.319, -1.912], [-4.005, 1.037, -0.022], [-3.747, 2.365, -1.268]],
 "forces": [[7.47, 7.243, -1.823], [-0.911, -9.117, 3.716], [-0.15, 1.279, -1.627], [-7.155, 7.191, -1.946], [-1.552, -10.034, 1.572], [3.093, 6.317, -2.904], [3.1, -2.334, 1.46], [-3.621, 0.722, -0.914], [-3.599, 7.561, 1.624], [1.207, -3.489, 2.038], [-1.328, -3.792, 1.544], [1.743, 1.097, 0.57], [2.022, -3.07, 1.044], [-0.726, -1.72, -1.322], [-1.736, -0.29, 1.626], [1.14, 3.381, -2.399], [-0.101, 3.09, 0.366], [-1.279, -1.739, 2.642], [-2.009, 0.058, -0.498], [0.48, -0.313, -1.247], [3.868, -5.601, 0.23], [1.461, 1.221, -2.548], [-0.868, 1.792, -0.842], [-0.548, 0.546, -0.362]],
 "work": [[0.763], [-0.086], [0.226], [0.939], [1.016], [0.619], [-0.112], [0.165], [0.625], [0.01], [0.083], [0.059], [0.325], [-0.005], [0.081], [0.466], [0.126], [0.368], [0.117], [0.09], [-0.201], [0.251], [0.241], [-0.016]]}

Sum of the work: 6.148 eV. Energy above the relaxed shape: 6.887 eV